Calculated reaction enthalpies from bond strengths (gas phase, 298.15 K, bond dissociation enthalpies in kJ/mol, machine-learned potential, ±2 kJ/mol)

NC(=O)c1ccc(C(=O)O)c(Br)c1 + N → NC(N)=O + O=C(O)c1ccccc1Br; broken C-C in NC(=O)c1ccc(C(=O)O)c(Br)c1 418, N-H in N 449; formed C-N in NC(N)=O 406, C-H in O=C(O)c1ccccc1Br 472; ΔH 867 - 878 = -11 kJ/mol